Isomers (computed, isolated molecules, 298.15 K):

C6H11FO (±0.008 eV)

| isomer | enthalpy above the lowest of these (eV) |
| --- | --- |
| COC[C@@H]1CC[C@@H]1F | 0.073 |
| COC[C@@H]1CC[C@H]1F | 0.000 |

C5H7N3O3 (±0.02 eV)

| isomer | enthalpy above the lowest of these (eV) |
| --- | --- |
| CN(C)c1cc([N+](=O)[O-])no1 | 6.503 |
| N#C[C@@H]1CN([N+](=O)[O-])CCO1 | 5.861 |
| N#CN1CCO[C@@H]([N+](=O)[O-])C1 | 5.562 |
| O=[N+]([O-])c1cc(CCO)n[nH]1 | 5.157 |
| NCc1oc(N)cc1[N+](=O)[O-] | 5.071 |
| CC(C)(C(=O)O)c1nnno1 | 3.109 |
| CC(=O)ONC(=O)NCC#N | 2.744 |
| N#CCOC(=O)[C@@H](N)C(N)=O | 1.500 |
| N#CCNC(=O)[C@@H](N)C(=O)O | 1.100 |
| N#CCNC(=O)NCC(=O)O | 0.976 |
| N#C[C@@](N)(CC(N)=O)C(=O)O | 0.959 |
| CC(=O)N[C@@H]1NC(=O)NC1=O | 0.000 |

C10H8F3NO2 (±0.03 eV)

| isomer | enthalpy above the lowest of these (eV) |
| --- | --- |
| C=NOC(=O)Cc1ccc(C(F)(F)F)cc1 | 0.557 |
| O=C(c1ccccc1)N1C[C@@H]1OC(F)(F)F | 0.000 |

C10H18ClF3N2O2 (±0.012 eV)

| isomer | enthalpy above the lowest of these (eV) |
| --- | --- |
| CCN[C@@H]1CC[C@H]([C@@H](N)COC(F)(F)F)[C@@H](Cl)O1 | 0.104 |
| CCN[C@@H]1CC[C@@H]([C@@H](N)COC(F)(F)F)[C@@H](Cl)O1 | 0.104 |
| CCN[C@@H]1CC[C@@H]([C@H](N)COC(F)(F)F)[C@@H](Cl)O1 | 0.000 |

C11H14FOP (±0.03 eV)

| isomer | enthalpy above the lowest of these (eV) |
| --- | --- |
| CP(C)C[C@@H](C=O)c1ccc(F)cc1 | 0.281 |
| CP(C)CC(=O)Cc1ccc(F)cc1 | 0.000 |

C6H6ClN3O (±0.02 eV)

| isomer | enthalpy above the lowest of these (eV) |
| --- | --- |
| O=C(NCl)Nc1ccncc1 | 1.168 |
| NC(=O)c1ccnc(CCl)n1 | 0.000 |